Deprotonation enthalpies (calculated, isolated molecules, 298.15 K, machine-learned potential, ±0.5 kcal/mol):

CSc1nnc(F)[nH]1:

ion formed: atom; deprotonation enthalpy (kcal/mol)
CSc1nnc(F)[n-]1: N; 324.7

CSc1nnc[nH]1:

CSc1nnc[n-]1: N; 334.2

CSc1nsc(N)n1:

CSc1nsc([NH-])n1: N; 342.2

CSc1nsnc1NO:

CSc1nsnc1[N-]O: N; 340.3
CSc1nsnc1N[O-]: O; 351.8